# Computed bond lengths and angles (gas phase, atoms numbered as in the SMILES, hydrogens last)

## C=C/C=C/c1ccncc1

bond: length (Å)
C1=C2: 1.339
C2-C3: 1.449
C3=C4: 1.344
C4-C5: 1.462
C5:C6: 1.398
C6:C7: 1.386
C7:N8: 1.338
N8:C9: 1.334
C9:C10: 1.389
C10:C5: 1.395
C1-H11: 1.082
C1-H12: 1.079
C2-H13: 1.084
C3-H14: 1.084
C4-H15: 1.085
C6-H16: 1.080
C7-H17: 1.082
C9-H18: 1.082
C10-H19: 1.082

angle: value (degrees)
C1-C2-C3: 123.5
C2-C3-C4: 123.0
C3-C4-C5: 126.2
C4-C5-C6: 123.9
C4-C5-C10: 119.5
C6-C5-C10: 116.6
C5-C6-C7: 119.3
C6-C7-N8: 124.2
C7-N8-C9: 116.3
N8-C9-C10: 123.8
C9-C10-C5: 119.7

## C=C/C=C\c1ccncc1

bond: length (Å)
C1=C2: 1.339
C2-C3: 1.453
C3=C4: 1.346
C4-C5: 1.469
C5:C6: 1.396
C6:C7: 1.388
C7:N8: 1.336
N8:C9: 1.335
C9:C10: 1.389
C10:C5: 1.396
C1-H11: 1.082
C1-H12: 1.080
C2-H13: 1.082
C3-H14: 1.084
C4-H15: 1.084
C6-H16: 1.082
C7-H17: 1.082
C9-H18: 1.082
C10-H19: 1.080

angle: value (degrees)
C1-C2-C3: 122.4
C2-C3-C4: 127.0
C3-C4-C5: 127.0
C4-C5-C6: 119.9
C4-C5-C10: 123.4
C6-C5-C10: 116.7
C5-C6-C7: 119.5
C6-C7-N8: 123.9
C7-N8-C9: 116.4
N8-C9-C10: 124.1
C9-C10-C5: 119.3

## FC(F)[C@@H](Cl)CCc1ccc(Cl)cc1

bond: length (Å)
F1-C2: 1.360
C2-F3: 1.351
C2-C4: 1.516
C4-Cl5: 1.787
C4-C6: 1.516
C6-C7: 1.528
C7-C8: 1.503
C8:C9: 1.394
C9:C10: 1.390
C10:C11: 1.388
C11-Cl12: 1.731
C11:C13: 1.388
C13:C14: 1.389
C14:C8: 1.394
C2-H15: 1.088
C4-H16: 1.089
C6-H17: 1.090
C6-H18: 1.092
C7-H19: 1.092
C7-H20: 1.090
C9-H21: 1.082
C10-H22: 1.080
C13-H23: 1.080
C14-H24: 1.083

angle: value (degrees)
F1-C2-F3: 107.3
F1-C2-C4: 108.3
F3-C2-C4: 111.0
C2-C4-Cl5: 107.5
C2-C4-C6: 113.0
Cl5-C4-C6: 111.6
C4-C6-C7: 112.7
C6-C7-C8: 111.4
C7-C8-C9: 120.7
C7-C8-C14: 120.8
C9-C8-C14: 118.4
C8-C9-C10: 121.2
C9-C10-C11: 119.1
C10-C11-Cl12: 119.5

## CC(C)c1cscc1C(C)(C)C

bond: length (Å)
C1-C2: 1.528
C2-C3: 1.528
C2-C4: 1.514
C4:C5: 1.370
C5:S6: 1.704
S6:C7: 1.706
C7:C8: 1.372
C8-C9: 1.521
C9-C10: 1.534
C9-C11: 1.530
C9-C12: 1.534
C8:C4: 1.444
C1-H13: 1.090
C1-H14: 1.091
C1-H15: 1.090
C2-H16: 1.087
C3-H17: 1.091
C3-H18: 1.090
C3-H19: 1.090
C5-H20: 1.078
C7-H21: 1.076
C10-H22: 1.090
C10-H23: 1.088
C10-H24: 1.091
C11-H25: 1.090
C11-H26: 1.090
C11-H27: 1.090
C12-H28: 1.088
C12-H29: 1.090
C12-H30: 1.092

angle: value (degrees)
C1-C2-C3: 110.7
C1-C2-C4: 111.0
C3-C2-C4: 111.1
C2-C4-C5: 120.6
C2-C4-C8: 127.8
C5-C4-C8: 111.6
C4-C5-S6: 112.9
C5-S6-C7: 91.4
S6-C7-C8: 113.1
C7-C8-C9: 122.6
C7-C8-C4: 111.0
C9-C8-C4: 126.4
C8-C9-C10: 110.4
C8-C9-C11: 110.7

## O=C(O[C@@H]1CC[C@@H](OC(F)(F)F)CN1)c1nncs1

bond: length (Å)
O1=C2: 1.207
C2-O3: 1.326
O3-C4: 1.437
C4-C5: 1.519
C5-C6: 1.527
C6-C7: 1.514
C7-O8: 1.446
O8-C9: 1.334
C9-F10: 1.320
C9-F11: 1.341
C9-F12: 1.340
C7-C13: 1.525
C13-N14: 1.458
C2-C15: 1.485
C15:N16: 1.302
N16:N17: 1.363
N17:C18: 1.305
C18:S19: 1.709
N14-C4: 1.442
S19:C15: 1.718
C4-H20: 1.091
C5-H21: 1.093
C5-H22: 1.089
C6-H23: 1.093
C6-H24: 1.089
C7-H25: 1.092
C13-H26: 1.092
C13-H27: 1.087
N14-H28: 1.014
C18-H29: 1.078

angle: value (degrees)
O1-C2-O3: 125.9
O1-C2-C15: 121.8
O3-C2-C15: 112.3
C2-O3-C4: 115.6
O3-C4-C5: 109.9
O3-C4-N14: 104.9
C5-C4-N14: 114.2
C4-C5-C6: 109.1
C5-C6-C7: 110.0
C6-C7-O8: 107.6
C6-C7-C13: 111.1
O8-C7-C13: 109.0
C7-O8-C9: 115.5
O8-C9-F10: 108.7

## O=C(O[C@@H]1CC[C@H](OC(F)(F)F)CN1)c1nncs1

bond: length (Å)
O1=C2: 1.211
C2-O3: 1.320
O3-C4: 1.484
C4-C5: 1.525
C5-C6: 1.523
C6-C7: 1.523
C7-O8: 1.450
O8-C9: 1.333
C9-F10: 1.340
C9-F11: 1.320
C9-F12: 1.342
C7-C13: 1.535
C13-N14: 1.452
C2-C15: 1.486
C15:N16: 1.302
N16:N17: 1.363
N17:C18: 1.305
C18:S19: 1.709
N14-C4: 1.414
S19:C15: 1.719
C4-H20: 1.087
C5-H21: 1.090
C5-H22: 1.087
C6-H23: 1.089
C6-H24: 1.088
C7-H25: 1.089
C13-H26: 1.095
C13-H27: 1.086
N14-H28: 1.007
C18-H29: 1.078

angle: value (degrees)
O1-C2-O3: 126.0
O1-C2-C15: 121.3
O3-C2-C15: 112.7
C2-O3-C4: 114.9
O3-C4-C5: 104.2
O3-C4-N14: 113.4
C5-C4-N14: 110.6
C4-C5-C6: 110.0
C5-C6-C7: 110.5
C6-C7-O8: 106.8
C6-C7-C13: 110.8
O8-C7-C13: 109.3
C7-O8-C9: 115.6
O8-C9-F10: 112.7